Molecules relaxed and distorted: calculated positions (Å); atoms in the order of the SMILES, hydrogens last

**CCc1ccc(Br)cc1**

0.237 eV higher:
18
positions
C 0.424 2.515 -0.279
C 0.257 1.537 0.886
C -0.007 0.190 0.430
C 1.081 -0.691 0.142
C 0.901 -1.995 -0.289
C -0.377 -2.422 -0.520
Br -0.625 -4.181 -1.184
C -1.467 -1.613 -0.276
C -1.244 -0.349 0.203
H 1.260 2.257 -0.924
H -0.504 2.561 -0.899
H 0.546 3.524 0.099
H 1.130 1.588 1.518
H -0.585 1.847 1.521
H 2.125 -0.340 0.318
H 1.753 -2.639 -0.539
H -2.448 -2.015 -0.452
H -2.080 0.316 0.377

Relaxed:
18
positions
C 0.398 2.528 -0.276
C 0.254 1.549 0.889
C 0.027 0.141 0.414
C 1.103 -0.705 0.144
C 0.904 -1.994 -0.338
C -0.393 -2.440 -0.551
Br -0.678 -4.197 -1.187
C -1.484 -1.621 -0.295
C -1.263 -0.336 0.185
H 1.242 2.252 -0.907
H -0.498 2.520 -0.897
H 0.557 3.544 0.083
H 1.153 1.583 1.507
H -0.579 1.855 1.523
H 2.113 -0.356 0.317
H 1.741 -2.645 -0.539
H -2.486 -1.985 -0.464
H -2.112 0.304 0.392

**CC#C/C=N/COC**

0.227 eV higher:
17
positions
C 1.812 0.590 3.664
C 1.141 0.260 2.465
C 0.593 -0.006 1.413
C -0.005 -0.360 0.160
N -1.251 -0.256 -0.034
C -1.797 -0.661 -1.302
O -0.867 -0.920 -2.337
C -0.415 0.176 -3.000
H 2.846 0.888 3.514
H 1.779 -0.290 4.352
H 1.286 1.422 4.211
H 0.663 -0.708 -0.596
H -2.464 0.152 -1.678
H -2.382 -1.591 -1.154
H 0.292 -0.153 -3.798
H 0.081 0.871 -2.381
H -1.237 0.721 -3.503

Relaxed:
17
positions
C 1.795 0.591 3.693
C 1.152 0.247 2.431
C 0.589 -0.031 1.399
C -0.010 -0.378 0.148
N -1.266 -0.268 -0.034
C -1.797 -0.667 -1.322
O -0.870 -0.969 -2.332
C -0.412 0.184 -3.013
H 2.830 0.886 3.533
H 1.783 -0.261 4.370
H 1.271 1.414 4.176
H 0.655 -0.746 -0.633
H -2.467 0.133 -1.651
H -2.388 -1.567 -1.154
H 0.289 -0.151 -3.771
H 0.091 0.883 -2.341
H -1.245 0.700 -3.498

**CN(COC(F)(F)F)C(=O)CC(F)F**

4.852 eV higher:
22
positions
C 2.335 -0.701 0.029
N 1.026 -0.290 0.049
C 0.593 0.734 -0.898
O 0.434 0.290 -2.225
C -0.731 -0.324 -2.427
F -1.188 -1.311 -1.592
F -0.735 -0.706 -3.789
F -1.748 0.528 -2.324
C 0.190 -0.588 0.939
O 0.604 -1.522 1.953
C -1.255 -0.090 1.256
C -1.181 0.911 2.214
F -2.381 1.221 2.313
F -0.523 2.041 1.674
H 2.276 -1.795 0.434
H 2.517 -0.937 -1.321
H 3.032 -0.048 0.335
H 1.400 1.314 -1.010
H -0.059 1.465 -0.577
H -1.905 -0.948 1.471
H -1.676 0.312 0.381
H -0.708 0.659 3.169

Relaxed:
22
positions
C 2.314 -0.832 -0.097
N 0.984 -0.251 0.027
C 0.642 0.743 -0.928
O 0.425 0.198 -2.250
C -0.786 -0.319 -2.492
F -1.057 -1.394 -1.742
F -0.840 -0.677 -3.760
F -1.771 0.561 -2.259
C 0.185 -0.667 1.058
O 0.585 -1.450 1.899
C -1.225 -0.114 1.184
C -1.250 0.970 2.230
F -2.524 1.385 2.430
F -0.547 2.053 1.783
H 2.343 -1.757 0.465
H 2.516 -1.029 -1.147
H 3.069 -0.151 0.297
H 1.485 1.409 -1.081
H -0.218 1.320 -0.617
H -1.836 -0.940 1.541
H -1.665 0.272 0.271
H -0.827 0.666 3.184

**O=C(O)/C=C/[C@@H]1C[C@H]1Oc1ccccc1**

Relaxed:
27
positions
O -0.245 1.673 -5.126
C -0.019 2.600 -4.389
O -0.050 3.883 -4.809
C 0.315 2.510 -2.957
C 0.373 1.315 -2.362
C 0.687 1.100 -0.949
C 1.465 -0.146 -0.547
C 0.017 -0.025 -0.223
O -0.350 0.276 1.088
C -0.448 -0.782 1.952
C -0.877 -0.466 3.241
C -1.012 -1.469 4.185
C -0.724 -2.793 3.856
C -0.297 -3.096 2.572
C -0.156 -2.097 1.610
H -0.280 3.851 -5.746
H 0.500 3.433 -2.424
H 0.174 0.440 -2.974
H 0.865 1.980 -0.349
H 1.764 -0.825 -1.333
H 2.155 -0.036 0.276
H -0.700 -0.631 -0.765
H -1.100 0.565 3.475
H -1.346 -1.219 5.182
H -0.830 -3.574 4.594
H -0.069 -4.118 2.304
H 0.186 -2.347 0.617

1.397 eV higher:
27
positions
O -0.245 1.673 -5.126
C -0.019 2.600 -4.389
O -0.050 3.883 -4.809
C 0.278 2.326 -3.064
C 0.373 1.315 -2.362
C 0.687 1.100 -0.949
C 1.465 -0.146 -0.547
C 0.017 -0.025 -0.223
O -0.350 0.276 1.088
C -0.448 -0.782 1.952
C -0.877 -0.466 3.241
C -1.012 -1.469 4.185
C -0.724 -2.793 3.856
C -0.297 -3.096 2.572
C -0.156 -2.097 1.610
H -0.280 3.851 -5.746
H 0.500 3.433 -2.424
H 0.174 0.440 -2.974
H 0.865 1.980 -0.349
H 1.764 -0.825 -1.333
H 2.155 -0.036 0.276
H -0.700 -0.631 -0.765
H -1.100 0.565 3.475
H -1.346 -1.219 5.182
H -0.830 -3.574 4.594
H -0.069 -4.118 2.304
H 0.186 -2.347 0.617

**CC(=O)NCN=[N+]=[N-]**

Relaxed:
14
positions
C -0.003 2.106 0.705
C -0.446 0.693 0.422
O -1.605 0.406 0.197
N 0.539 -0.257 0.473
C 0.254 -1.635 0.191
N 0.525 -2.028 -1.203
N -0.246 -1.514 -2.026
N -0.870 -1.107 -2.878
H -0.418 2.403 1.665
H 1.079 2.218 0.735
H -0.420 2.759 -0.056
H 1.496 0.036 0.541
H -0.787 -1.813 0.448
H 0.899 -2.270 0.788

0.521 eV higher:
14
positions
C 0.047 2.090 0.700
C -0.407 0.690 0.425
O -1.660 0.421 0.209
N 0.540 -0.272 0.474
C 0.229 -1.618 0.178
N 0.515 -2.003 -1.227
N -0.268 -1.518 -2.029
N -0.857 -1.110 -2.851
H -0.409 2.423 1.686
H 1.089 2.193 0.688
H -0.429 2.763 -0.101
H 1.476 0.015 0.571
H -0.778 -1.791 0.460
H 0.870 -2.259 0.782

**CC(=O)N/C=N/CCCO**

Relaxed:
22
positions
C -2.280 3.379 -1.059
C -2.140 2.192 -0.144
O -2.815 2.047 0.850
N -1.172 1.279 -0.511
C -0.896 0.147 0.232
N 0.001 -0.667 -0.140
C 0.232 -1.825 0.714
C 1.697 -1.920 1.125
C 2.639 -2.078 -0.057
O 2.726 -0.914 -0.857
H -3.332 3.507 -1.298
H -1.950 4.265 -0.521
H -1.704 3.284 -1.977
H -0.632 1.423 -1.347
H -1.511 0.045 1.123
H -0.411 -1.799 1.601
H -0.029 -2.716 0.139
H 1.809 -2.785 1.783
H 1.978 -1.032 1.695
H 3.648 -2.282 0.299
H 2.322 -2.938 -0.659
H 1.817 -0.615 -0.991

0.604 eV higher:
22
positions
C -2.276 3.383 -1.053
C -2.160 2.232 -0.161
O -2.797 2.033 0.856
N -1.181 1.251 -0.512
C -0.900 0.164 0.272
N -0.008 -0.660 -0.152
C 0.228 -1.843 0.778
C 1.689 -1.874 1.110
C 2.646 -2.047 -0.073
O 2.732 -0.903 -0.834
H -3.307 3.475 -1.295
H -1.948 4.226 -0.518
H -1.704 3.284 -1.995
H -0.652 1.453 -1.326
H -1.537 0.018 1.110
H -0.377 -1.806 1.590
H 0.001 -2.745 0.161
H 1.795 -2.783 1.782
H 1.995 -1.034 1.658
H 3.650 -2.287 0.282
H 2.328 -2.986 -0.642
H 1.844 -0.624 -0.990

**OCCCSSCCCl**

Relaxed:
20
positions
O -2.644 -0.658 0.687
C -2.157 -1.903 0.204
C -0.826 -1.763 -0.516
C 0.264 -1.252 0.407
S 1.838 -0.930 -0.441
S 1.408 0.646 -1.653
C 1.967 2.077 -0.686
C 1.113 2.323 0.534
Cl 1.679 3.789 1.388
H -2.858 -0.110 -0.070
H -2.049 -2.535 1.086
H -2.890 -2.375 -0.454
H -0.535 -2.726 -0.939
H -0.944 -1.068 -1.353
H 0.520 -2.002 1.158
H -0.060 -0.353 0.927
H 1.903 2.920 -1.376
H 3.009 1.935 -0.410
H 1.192 1.501 1.239
H 0.072 2.484 0.270

0.144 eV higher:
20
positions
O -2.644 -0.658 0.687
C -2.157 -1.903 0.204
C -0.826 -1.763 -0.516
C 0.264 -1.252 0.407
S 1.838 -0.930 -0.441
S 1.408 0.646 -1.653
C 1.967 2.077 -0.686
C 1.113 2.323 0.534
Cl 1.679 3.789 1.388
H -2.858 -0.110 -0.070
H -2.049 -2.535 1.086
H -2.890 -2.375 -0.454
H -0.535 -2.726 -0.939
H -0.935 -1.124 -1.286
H 0.520 -2.002 1.158
H -0.060 -0.353 0.927
H 1.903 2.920 -1.376
H 3.009 1.935 -0.410
H 1.192 1.501 1.239
H 0.072 2.484 0.270

**CC(C)/C=C\C=N\N**

1.038 eV higher:
20
positions
C -1.193 0.520 -1.999
C -0.530 0.809 -0.706
C -0.545 2.374 -0.485
C 0.883 0.319 -0.744
C 1.378 -0.532 0.183
C 0.657 -1.189 1.273
N 1.345 -2.133 1.920
N 0.609 -2.587 2.993
H -0.614 0.993 -2.921
H -2.272 0.958 -2.166
H -1.253 -0.535 -2.240
H -1.083 0.312 0.082
H 0.028 2.809 -1.291
H -1.463 2.756 -0.579
H -0.150 2.619 0.490
H 1.531 0.709 -1.470
H 2.481 -0.805 0.103
H -0.329 -1.035 1.464
H -0.413 -2.753 2.808
H 0.988 -3.567 3.174

Relaxed:
20
positions
C -1.194 0.530 -2.064
C -0.543 0.848 -0.719
C -0.551 2.355 -0.465
C 0.863 0.331 -0.693
C 1.393 -0.575 0.144
C 0.695 -1.254 1.217
N 1.326 -2.102 1.943
N 0.622 -2.659 2.989
H -0.623 0.984 -2.876
H -2.209 0.925 -2.104
H -1.233 -0.544 -2.240
H -1.127 0.366 0.067
H 0.036 2.869 -1.229
H -1.567 2.748 -0.500
H -0.120 2.593 0.506
H 1.516 0.756 -1.450
H 2.436 -0.849 0.040
H -0.359 -1.037 1.406
H -0.376 -2.728 2.819
H 1.014 -3.560 3.211